Electron affinities of radicals (calculated, gas phase, 298.15 K, ±0.02 eV):

{"radical": "[C]#Cc1ccncc1C(F)(F)F", "anion": "[C-]#Cc1ccncc1C(F)(F)F", "electron_affinity_ev": 3.905}